Bonds broken and formed (calculated, gas phase, 298.15 K, bond dissociation enthalpies in kcal/mol, ±0.6 kcal/mol):

CC(C)c1ccc(C(F)(F)F)cc1 + BrBr (bromine) -> CC(Br)c1ccc(C(F)(F)F)cc1 + CBr (bromomethane)
Broken: C-C in CC(C)c1ccc(C(F)(F)F)cc1 76.5, Br-Br in BrBr (bromine) 46.0
Formed: C-Br in CC(Br)c1ccc(C(F)(F)F)cc1 57.9, C-Br in CBr (bromomethane) 70.2
ΔH = 122.5 - 128.1 = -5.6 kcal/mol

CC(C)c1ccc(P(C)(C)=O)cc1 + N (ammonia) -> CC(C)N + CP(C)(=O)c1ccccc1 (dimethylphosphorylbenzene)
Broken: C-C in CC(C)c1ccc(P(C)(C)=O)cc1 101.1, N-H in N (ammonia) 107.2
Formed: C-N in CC(C)N 85.9, C-H in CP(C)(=O)c1ccccc1 (dimethylphosphorylbenzene) 112.7
ΔH = 208.3 - 198.6 = 9.7 kcal/mol

CC(C)c1ccc(S)cc1 + C (methane) -> Cc1ccc(S)cc1 + CCC (propane)
Broken: C-C in CC(C)c1ccc(S)cc1 101.3, C-H in C (methane) 104.7
Formed: C-C in Cc1ccc(S)cc1 103.7, C-H in CCC (propane) 98.4
ΔH = 206.0 - 202.1 = 3.9 kcal/mol